**Calculated vibrations (isolated molecules, harmonic)**

N/C(Cc1ccc([N+](=O)[O-])cc1)=N\O, C8H9N3O3

Frequencies (harmonic, cm-1): 20, 38, 52, 59, 132, 200, 271, 294, 297, 331, 345, 384, 416, 420, 437, 492, 528, 537, 616, 640, 655, 683, 723, 769, 821, 856, 869, 880, 913, 934, 976, 988, 1002, 1036, 1118, 1132, 1134, 1194, 1198, 1226, 1313, 1338, 1344, 1358, 1387, 1437, 1453, 1478, 1534, 1586, 1634, 1650, 1655, 1735, 3059, 3120, 3185, 3187, 3234, 3234, 3579, 3695, 3864
Zero-point energy: 458.6 kJ/mol
Entropy at 298.15 K (vibrations below 60 cm^-1 counted as 60): 472.1 J/(mol K)
Rotational constants (GHz): 1.921, 0.293, 0.276

NC(=O)c1cccc(C(=O)NCCl)c1, C9H9ClN2O2

Frequencies (harmonic, cm-1): 31, 42, 58, 75, 105, 141, 177, 230, 299, 332, 348, 368, 409, 420, 437, 492, 535, 557, 569, 621, 670, 690, 708, 740, 764, 789, 835, 867, 944, 955, 1010, 1014, 1017, 1080, 1096, 1120, 1142, 1186, 1195, 1262, 1296, 1319, 1346, 1350, 1384, 1467, 1480, 1514, 1551, 1626, 1638, 1655, 1755, 1758, 3128, 3187, 3201, 3203, 3206, 3216, 3600, 3636, 3733
Zero-point energy: 458.1 kJ/mol
Entropy at 298.15 K (vibrations below 60 cm^-1 counted as 60): 484.5 J/(mol K)
Rotational constants (GHz): 1.163, 0.283, 0.242

CNN(C(C)=O)c1oc(C=O)nc1O, C7H9N3O4

Frequencies (harmonic, cm-1): 43, 78, 95, 101, 113, 139, 141, 199, 223, 236, 284, 297, 347, 367, 401, 449, 475, 568, 595, 608, 641, 675, 708, 720, 744, 809, 871, 932, 999, 1002, 1030, 1045, 1063, 1143, 1167, 1194, 1219, 1246, 1368, 1375, 1381, 1404, 1438, 1456, 1468, 1470, 1482, 1497, 1514, 1557, 1572, 1674, 1717, 1751, 3008, 3028, 3070, 3110, 3145, 3147, 3181, 3520, 3522
Zero-point energy: 453.5 kJ/mol
Entropy at 298.15 K (vibrations below 60 cm^-1 counted as 60): 483.4 J/(mol K)
Rotational constants (GHz): 1.153, 0.500, 0.388

C/C(=C\C1CCC1)[N+](=O)[O-], C7H11NO2

Frequencies (harmonic, cm-1): 33, 53, 97, 105, 184, 210, 285, 338, 369, 414, 464, 543, 642, 692, 734, 789, 801, 873, 915, 925, 943, 968, 979, 1013, 1040, 1073, 1086, 1141, 1208, 1209, 1255, 1257, 1260, 1274, 1284, 1331, 1374, 1408, 1436, 1482, 1484, 1492, 1493, 1518, 1584, 1730, 3062, 3063, 3065, 3073, 3091, 3124, 3127, 3131, 3140, 3161, 3177
Zero-point energy: 460.6 kJ/mol
Entropy at 298.15 K (vibrations below 60 cm^-1 counted as 60): 417.5 J/(mol K)
Rotational constants (GHz): 3.215, 0.635, 0.579

CO[C@@]1([C@@H](C)CN)C[C@@H](CN)[C@@H]1[P@@](C)CNN, C11H27N4OP

Frequencies (harmonic, cm-1): 43, 58, 72, 82, 94, 112, 120, 127, 139, 152, 162, 178, 195, 201, 213, 223, 230, 236, 247, 254, 258, 277, 284, 298, 327, 348, 376, 401, 419, 439, 446, 504, 570, 687, 718, 748, 756, 804, 822, 826, 848, 867, 870, 892, 894, 915, 918, 932, 955, 995, 998, 1017, 1025, 1052, 1061, 1068, 1101, 1111, 1115, 1143, 1155, 1157, 1165, 1174, 1177, 1184, 1225, 1231, 1242, 1263, 1270, 1277, 1286, 1295, 1318, 1338, 1339, 1343, 1350, 1377, 1397, 1404, 1417, 1424, 1457, 1470, 1478, 1480, 1485, 1492, 1497, 1503, 1508, 1515, 1523, 1560, 1656, 1664, 1668, 2942, 3001, 3017, 3026, 3038, 3039, 3040, 3048, 3055, 3073, 3075, 3081, 3100, 3102, 3112, 3113, 3119, 3123, 3126, 3142, 3432, 3440, 3498, 3500, 3566, 3582, 3584
Zero-point energy: 1034.5 kJ/mol
Entropy at 298.15 K (vibrations below 60 cm^-1 counted as 60): 629.4 J/(mol K)
Rotational constants (GHz): 0.633, 0.283, 0.229

CO[C@@]1([C@@H](C)CN)C[C@@H](CN)[C@@H]1[P@](C)CNN, C11H27N4OP

Frequencies (harmonic, cm-1): 29, 41, 68, 85, 87, 123, 135, 141, 152, 166, 168, 170, 188, 204, 220, 227, 234, 240, 259, 260, 282, 294, 306, 322, 338, 346, 387, 410, 425, 441, 468, 544, 589, 633, 700, 730, 757, 773, 820, 838, 847, 865, 867, 884, 898, 922, 930, 934, 945, 986, 992, 1010, 1029, 1060, 1074, 1084, 1094, 1104, 1122, 1142, 1152, 1158, 1165, 1167, 1186, 1210, 1224, 1231, 1237, 1256, 1268, 1276, 1280, 1301, 1317, 1327, 1334, 1337, 1357, 1388, 1391, 1416, 1424, 1427, 1465, 1475, 1477, 1484, 1487, 1494, 1498, 1504, 1507, 1520, 1524, 1556, 1658, 1659, 1667, 2949, 2986, 2999, 3015, 3034, 3035, 3044, 3050, 3058, 3063, 3066, 3076, 3078, 3101, 3119, 3124, 3127, 3132, 3133, 3136, 3431, 3449, 3493, 3499, 3568, 3579, 3588
Zero-point energy: 1035.5 kJ/mol
Entropy at 298.15 K (vibrations below 60 cm^-1 counted as 60): 622.0 J/(mol K)
Rotational constants (GHz): 0.573, 0.297, 0.270